## Computed conformers (isolated molecules, atoms numbered as in the SMILES, hydrogens last, machine-learned potential, ±0.4 kJ/mol)

### C[S@@](=O)[C@H]1CC[C@H]1CCO

conformer  shape                                                                                                        relative energy (kJ/mol)
1          C1-S2-C4-C5 81°; C6-C7-C8-C9 -173°; C7-C8-C9-O10 -49°; C8-C9-O10-H24 -50°; hydrogen bond O10-H···O3 1.85 Å   0.0
2          C1-S2-C4-C5 170°; C6-C7-C8-C9 -166°; C7-C8-C9-O10 -59°; C8-C9-O10-H24 -44°; hydrogen bond O10-H···O3 1.82 Å  10.5
3          C1-S2-C4-C5 78°; C6-C7-C8-C9 176°; C7-C8-C9-O10 -138°; C8-C9-O10-H24 70°; hydrogen bond O10-H···O3 2.01 Å    12.5
4          C1-S2-C4-C5 72°; C6-C7-C8-C9 -171°; C7-C8-C9-O10 -89°; C8-C9-O10-H24 75°; hydrogen bond O10-H···O3 1.86 Å    15.5
5          C1-S2-C4-C5 78°; C6-C7-C8-C9 -178°; C7-C8-C9-O10 60°; C8-C9-O10-H24 70°                                      18.2

### C[Si](C)(CCO)C1CCCCC1

conformer  shape                                                                                               relative energy (kJ/mol)
1          C1-Si2-C4-C5 64°; Si2-C4-C5-O6 177°; C4-C5-O6-H23 53°; C1-Si2-C7-C8 60°; Si2 on C7 equatorial       0.0
2          C1-Si2-C4-C5 178°; Si2-C4-C5-O6 175°; C4-C5-O6-H23 54°; C1-Si2-C7-C8 -65°; Si2 on C7 equatorial     0.1
3          C1-Si2-C4-C5 -63°; Si2-C4-C5-O6 -177°; C4-C5-O6-H23 -55°; C1-Si2-C7-C8 -62°; Si2 on C7 equatorial   1.4
4          C1-Si2-C4-C5 -63°; Si2-C4-C5-O6 -180°; C4-C5-O6-H23 -179°; C1-Si2-C7-C8 -62°; Si2 on C7 equatorial  1.9
5          C1-Si2-C4-C5 61°; Si2-C4-C5-O6 -172°; C4-C5-O6-H23 -54°; C1-Si2-C7-C8 -167°; Si2 on C7 equatorial   2.3

### COC(=O)[C@@]12NC[C@@H](O)C[C@@]1([Si](C)(C)C)CCS2

conformer  shape                                                                                                                                                                             relative energy (kJ/mol)
1          C1-O2-C3-O4 -4°; O2-C3-C5-N6 38°; C7-C8-O9-H26 73°; C10-C11-Si12-C13 149°; C3 on C5 axial; S18 on C5 equatorial; O9 on C8 equatorial; Si12 on C11 axial; C16 on C11 equatorial    0.0
2          C1-O2-C3-O4 -3°; O2-C3-C5-N6 37°; C7-C8-O9-H26 178°; C10-C11-Si12-C13 35°; C3 on C5 axial; S18 on C5 equatorial; O9 on C8 equatorial; Si12 on C11 axial; C16 on C11 equatorial    0.6
3          C1-O2-C3-O4 3°; O2-C3-C5-N6 -159°; C7-C8-O9-H26 63°; C10-C11-Si12-C13 150°; C3 on C5 axial; S18 on C5 equatorial; O9 on C8 equatorial; Si12 on C11 axial; C16 on C11 equatorial   5.8
4          C1-O2-C3-O4 3°; O2-C3-C5-N6 -158°; C7-C8-O9-H26 -64°; C10-C11-Si12-C13 150°; C3 on C5 axial; S18 on C5 equatorial; O9 on C8 equatorial; Si12 on C11 axial; C16 on C11 equatorial  6.2

### COC(=O)[C@@]12NC[C@@H](O)C[C@]1([Si](C)(C)C)CCS2

conformer  shape                                                                                                                                                                           relative energy (kJ/mol)
1          C1-O2-C3-O4 -2°; O2-C3-C5-N6 52°; C7-C8-O9-H26 72°; C10-C11-Si12-C13 24°; C3 on C5 axial; S18 on C5 equatorial; O9 on C8 equatorial; Si12 on C11 equatorial; C16 on C11 axial   0.0
2          C1-O2-C3-O4 -2°; O2-C3-C5-N6 48°; C7-C8-O9-H26 177°; C10-C11-Si12-C13 24°; C3 on C5 axial; S18 on C5 equatorial; O9 on C8 equatorial; Si12 on C11 equatorial; C16 on C11 axial  0.9
3          C1-O2-C3-O4 4°; O2-C3-C5-N6 -159°; C7-C8-O9-H26 -168°; C10-C11-Si12-C13 81°                                                                                                     10.4